**Enthalpies of homolysis (computed, isolated molecules, 298.15 K, ±0.5 kcal/mol)**

CC(=O)C=CC=CC(=O)O:

bond: radicals formed | enthalpy of homolysis (kcal/mol)
C-C: methyl radical, [CH3] + O=[C]C=CC=CC(=O)O | 84.7
C-C: acetyl radical, C[C]=O + [CH]=CC=CC(=O)O | 96.7
C-C: [CH]=CC(C)=O + [CH]=CC(=O)O | 118.0
C-C: [CH]=CC=CC(C)=O + O=[C]O | 106.1
C-O: CC(=O)C=CC=C[C]=O + hydroxyl radical, [OH] | 109.0
C-H: [CH2]C(=O)C=CC=CC(=O)O + hydrogen atom, [H] | 95.7
C-H: CC(=O)[C]=CC=CC(=O)O + hydrogen atom, [H] | 111.6
C-H: CC(=O)C=[C]C=CC(=O)O + hydrogen atom, [H] | 98.5
C-H: CC(=O)C=C[C]=CC(=O)O + hydrogen atom, [H] | 99.5
C-H: CC(=O)C=CC=[C]C(=O)O + hydrogen atom, [H] | 113.3
O-H: CC(=O)C=CC=CC([O])=O + hydrogen atom, [H] | 110.1

CCC1CC(SC)CO1:

C-C: methyl radical, [CH3] + [CH2]C1CC(SC)CO1 | 90.7
C-C: ethyl radical, [CH2]C + CSC1C[CH]OC1 | 86.0
C-S: CCC1C[CH]CO1 + C[S] | 71.0
C-S: CCC1CC([S])CO1 + methyl radical, [CH3] | 74.3
C-H: [CH2]CC1CC(SC)CO1 + hydrogen atom, [H] | 102.2
C-H: C[CH]C1CC(SC)CO1 + hydrogen atom, [H] | 100.2
C-H: CC[C]1CC(SC)CO1 + hydrogen atom, [H] | 93.8
C-H: CCC1[CH]C(SC)CO1 + hydrogen atom, [H] | 97.8
C-H: CCC1C[C](SC)CO1 + hydrogen atom, [H] | 91.9
C-H: [CH2]SC1COC(CC)C1 + hydrogen atom, [H] | 93.7
C-H: CCC1CC(SC)[CH]O1 + hydrogen atom, [H] | 92.1

CC(=O)c1ccc(C2CC2)cc1Br:

C-C: methyl radical, [CH3] + O=[C]c1ccc(C2CC2)cc1Br | 82.1
C-C: acetyl radical, C[C]=O + Brc1[c]ccc(C2CC2)c1 | 95.3
C-C: CC(=O)c1cc[c]cc1Br + [CH]1CC1 | 113.7
C-Br: CC(=O)c1[c]cc(C2CC2)cc1 + bromine atom, [Br] | 76.6
C-H: [CH2]C(=O)c1ccc(C2CC2)cc1Br + hydrogen atom, [H] | 95.0
C-H: CC(=O)c1[c]cc(C2CC2)cc1Br + hydrogen atom, [H] | 114.2
C-H: CC(=O)c1c[c]c(C2CC2)cc1Br + hydrogen atom, [H] | 113.5
C-H: CC(=O)c1ccc([C]2CC2)cc1Br + hydrogen atom, [H] | 97.3
C-H: CC(=O)c1ccc(C2[CH]C2)cc1Br + hydrogen atom, [H] | 109.1
C-H: CC(=O)c1ccc(C2CC2)[c]c1Br + hydrogen atom, [H] | 113.0

Oc1cccc(-c2ccccc2)c1C(F)(F)F:

C-O: hydroxyl radical, [OH] + FC(F)(F)c1[c]cccc1-c1ccccc1 | 110.0
C-C: Oc1ccc[c]c1C(F)(F)F + phenyl radical, [c]1ccccc1 | 113.9
C-C: Oc1[c]c(-c2ccccc2)ccc1 + F[C](F)F | 105.4
C-F: Oc1cccc(-c2ccccc2)c1[C](F)F + fluorine atom, [F] | 119.0
O-H: [O]c1cccc(-c2ccccc2)c1C(F)(F)F + hydrogen atom, [H] | 90.3
C-H: Oc1[c]ccc(-c2ccccc2)c1C(F)(F)F + hydrogen atom, [H] | 115.3
C-H: Oc1c[c]cc(-c2ccccc2)c1C(F)(F)F + hydrogen atom, [H] | 112.9
C-H: Oc1cc[c]c(-c2ccccc2)c1C(F)(F)F + hydrogen atom, [H] | 114.5
C-H: Oc1cccc(-c2[c]cccc2)c1C(F)(F)F + hydrogen atom, [H] | 112.8
C-H: Oc1cccc(-c2c[c]ccc2)c1C(F)(F)F + hydrogen atom, [H] | 112.7
C-H: Oc1cccc(-c2cc[c]cc2)c1C(F)(F)F + hydrogen atom, [H] | 112.9

C=Cc1nc2ccc(C(=O)O)cc2[nH]1:

C-C: vinyl radical, [CH]=C + O=C(O)c1ccc2n[c][nH]c2c1 | 122.4
C-C: C=Cc1nc2cc[c]cc2[nH]1 + O=[C]O | 108.2
C-O: C=Cc1nc2ccc([C]=O)cc2[nH]1 + hydroxyl radical, [OH] | 109.4
C-H: [CH]=Cc1nc2ccc(C(=O)O)cc2[nH]1 + hydrogen atom, [H] | 110.8
C-H: C=[C]c1nc2ccc(C(=O)O)cc2[nH]1 + hydrogen atom, [H] | 107.1
C-H: C=Cc1nc2[c]cc(C(=O)O)cc2[nH]1 + hydrogen atom, [H] | 115.0
C-H: C=Cc1nc2c[c]c(C(=O)O)cc2[nH]1 + hydrogen atom, [H] | 114.2
O-H: C=Cc1nc2ccc(C([O])=O)cc2[nH]1 + hydrogen atom, [H] | 109.2
C-H: C=Cc1nc2ccc(C(=O)O)[c]c2[nH]1 + hydrogen atom, [H] | 114.7
N-H: C=CC1=Nc2ccc(C(=O)O)cc2[N]1 + hydrogen atom, [H] | 97.8

COC(C[Si](C)(C)C)=NCSC:

C-O: methyl radical, [CH3] + CSCN=C([O])C[Si](C)(C)C | 71.0
C-O: methoxy radical, C[O] + CSCN=[C]C[Si](C)(C)C | 97.1
C-C: CO[C]=NCSC + [CH2][Si](C)(C)C | 96.8
C-Si: [CH2]C(=NCSC)OC + C[Si](C)C | 88.3
C-Si: COC(C[Si](C)C)=NCSC + methyl radical, [CH3] | 93.3
C-N: COC(=[N])C[Si](C)(C)C + [CH2]SC | 74.7
C-S: [CH2]N=C(C[Si](C)(C)C)OC + C[S] | 63.7
C-S: COC(C[Si](C)(C)C)=NC[S] + methyl radical, [CH3] | 74.6
C-H: [CH2]OC(C[Si](C)(C)C)=NCSC + hydrogen atom, [H] | 98.8
C-H: COC([CH][Si](C)(C)C)=NCSC + hydrogen atom, [H] | 94.7
C-H: [CH2][Si](C)(C)CC(=NCSC)OC + hydrogen atom, [H] | 101.5
C-H: COC(C[Si](C)(C)C)=N[CH]SC + hydrogen atom, [H] | 84.6
C-H: [CH2]SCN=C(C[Si](C)(C)C)OC + hydrogen atom, [H] | 94.4

C[Si](C)(C)CP(=O)(O)O:

C-Si: methyl radical, [CH3] + C[Si](C)CP(=O)(O)O | 93.0
C-Si: C[Si](C)C + [CH2]P(=O)(O)O | 96.1
C-P: [CH2][Si](C)(C)C + O=[P](O)O | 95.0
O-P: C[Si](C)(C)C[P](=O)O + hydroxyl radical, [OH] | 120.3
C-H: [CH2][Si](C)(C)CP(=O)(O)O + hydrogen atom, [H] | 101.5
C-H: C[Si](C)(C)[CH]P(=O)(O)O + hydrogen atom, [H] | 100.4
O-H: C[Si](C)(C)CP([O])(=O)O + hydrogen atom, [H] | 114.3

CN(C)C=CS:

C-N: methyl radical, [CH3] + C[N]C=CS | 60.9
C-N: C[N]C + [CH]=CS | 95.5
C-S: [CH]=CN(C)C + sulfanyl radical, [SH] | 87.4
C-H: [CH2]N(C)C=CS + hydrogen atom, [H] | 91.0
C-H: CN(C)[C]=CS + hydrogen atom, [H] | 104.2
C-H: CN(C)C=[C]S + hydrogen atom, [H] | 104.1
S-H: CN(C)C=C[S] + hydrogen atom, [H] | 71.4